Bond dissociation enthalpies (calculated, isolated molecules, 298.15 K, some bonds left out, from a machine-learned potential, ±2 kJ/mol)

C[Si](C)(C)N=CC=CS:

| bond | radicals formed | bond dissociation enthalpy (kJ/mol) |
| --- | --- | --- |
| C-H | C[Si](C)(C)N=C[C]=CS + [H] | 465 |
| C-C | [CH]=N[Si](C)(C)C + [CH]=CS | 425 |
| C-H | [CH2][Si](C)(C)N=CC=CS + [H] | 424 |
| N-Si | C[Si](C)C + [N]=CC=CS | 394 |
| C-Si | [CH3] + C[Si](C)N=CC=CS | 388 |
| C-H | C[Si](C)(C)N=[C]C=CS + [H] | 387 |
| C-S | [CH]=CC=N[Si](C)(C)C + [SH] | 378 |
| S-H | C[Si](C)(C)N=CC=C[S] + [H] | 317 |

C[Si](C)(C)N=CC=Cc1cccs1:

| bond | radicals formed | bond dissociation enthalpy (kJ/mol) |
| --- | --- | --- |
| C-C | [CH]=CC=N[Si](C)(C)C + [c]1cccs1 | 516 |
| C-H | C[Si](C)(C)N=CC=Cc1cc[c]s1 + [H] | 492 |
| C-H | C[Si](C)(C)N=CC=Cc1[c]ccs1 + [H] | 484 |
| C-H | C[Si](C)(C)N=CC=Cc1c[c]cs1 + [H] | 484 |
| C-H | C[Si](C)(C)N=C[C]=Cc1cccs1 + [H] | 452 |
| C-H | C[Si](C)(C)N=CC=[C]c1cccs1 + [H] | 435 |
| C-H | [CH2][Si](C)(C)N=CC=Cc1cccs1 + [H] | 418 |
| C-C | [CH]=N[Si](C)(C)C + [CH]=Cc1cccs1 | 415 |
| N-Si | C[Si](C)C + [N]=CC=Cc1cccs1 | 387 |
| C-Si | [CH3] + C[Si](C)N=CC=Cc1cccs1 | 381 |
| C-H | C[Si](C)(C)N=[C]C=Cc1cccs1 + [H] | 376 |

ClN=CC=Cc1ccccc1:

| bond | radicals formed | bond dissociation enthalpy (kJ/mol) |
| --- | --- | --- |
| C-C | [CH]=CC=NCl + [c]1ccccc1 | 497 |
| C-H | ClN=CC=Cc1cc[c]cc1 + [H] | 473 |
| C-H | ClN=CC=Cc1c[c]ccc1 + [H] | 472 |
| C-H | ClN=CC=Cc1[c]cccc1 + [H] | 470 |
| C-H | ClN=CC=[C]c1ccccc1 + [H] | 442 |
| C-H | ClN=C[C]=Cc1ccccc1 + [H] | 439 |
| Cl-N | [Cl] + [N]=CC=Cc1ccccc1 | 235 |